# Enthalpies of isomers of C11H15N (computed, gas phase, 298.15 K, ±0.2 kcal/mol)

isomer: ΔH relative to the lowest isomer listed (kcal/mol)
C/N=C(\C)Cc1ccc(C)cc1: 0.0
C/N=C(/C)Cc1ccc(C)cc1: 1.0